Bond lengths and angles (calculated, gas phase, atoms numbered as in the SMILES, hydrogens last):

CN(C)[C@@]1(C)C[C@@H](F)CC[C@]2(C(=O)OCN)CCCS[C@H]21:

bond     length (Å)
C1-N2    1.461
N2-C3    1.462
N2-C4    1.485
C4-C5    1.537
C4-C6    1.551
C6-C7    1.513
C7-F8    1.402
C7-C9    1.535
C9-C10   1.526
C10-C11  1.547
C11-C12  1.526
C12=O13  1.209
C12-O14  1.342
O14-C15  1.458
C15-N16  1.418
C11-C17  1.554
C17-C18  1.520
C18-C19  1.516
C19-S20  1.798
S20-C21  1.835
C21-C4   1.566
C21-C11  1.554

angle      value (degrees)
C1-N2-C3   106.6
C1-N2-C4   114.1
C3-N2-C4   114.5
N2-C4-C5   113.0
N2-C4-C6   107.6
N2-C4-C21  111.1
C5-C4-C6   106.3
C5-C4-C21  109.3
C6-C4-C21  109.4
C4-C6-C7   115.7
C6-C7-F8   106.7
C6-C7-C9   114.1
F8-C7-C9   107.9
C7-C9-C10  114.9

CN(C)[C@@]1(C)C[C@H](F)CC[C@@]2(C(=O)OCN)CCCS[C@@H]21:

bond     length (Å)
C1-N2    1.455
N2-C3    1.449
N2-C4    1.488
C4-C5    1.523
C4-C6    1.547
C6-C7    1.517
C7-F8    1.400
C7-C9    1.515
C9-C10   1.525
C10-C11  1.545
C11-C12  1.530
C12=O13  1.211
C12-O14  1.331
O14-C15  1.463
C15-N16  1.415
C11-C17  1.548
C17-C18  1.524
C18-C19  1.518
C19-S20  1.807
S20-C21  1.826
C21-C4   1.570
C21-C11  1.560

angle      value (degrees)
C1-N2-C3   109.4
C1-N2-C4   120.8
C3-N2-C4   117.0
N2-C4-C5   107.9
N2-C4-C6   103.8
N2-C4-C21  110.3
C5-C4-C6   109.8
C5-C4-C21  115.5
C6-C4-C21  109.0
C4-C6-C7   121.1
C6-C7-F8   109.7
C6-C7-C9   117.4
F8-C7-C9   107.8
C7-C9-C10  112.9

CN(C)[C@@]1(C)C[C@@H](NC(=O)c2ccccc2)[C@H]2CCCO[C@@H]2C1:

bond     length (Å)
C1-N2    1.457
N2-C3    1.460
N2-C4    1.494
C4-C5    1.531
C4-C6    1.540
C6-C7    1.531
C7-N8    1.451
N8-C9    1.351
C9=O10   1.224
C9-C11   1.502
C11:C12  1.396
C12:C13  1.390
C13:C14  1.391
C14:C15  1.392
C15:C16  1.389
C7-C17   1.535
C17-C18  1.538
C18-C19  1.529
C19-C20  1.514
C20-O21  1.427
O21-C22  1.424
C22-C23  1.516
C23-C4   1.532
C16:C11  1.394
C22-C17  1.524

angle      value (degrees)
C1-N2-C3   108.6
C1-N2-C4   114.6
C3-N2-C4   113.4
N2-C4-C5   112.2
N2-C4-C6   109.7
N2-C4-C23  110.2
C5-C4-C6   109.2
C5-C4-C23  108.8
C6-C4-C23  106.6
C4-C6-C7   114.2
C6-C7-N8   109.7
C6-C7-C17  110.7
N8-C7-C17  111.6
C7-N8-C9   123.1

CN(C)[C@@]1(C)C[C@H]1N:

bond   length (Å)
C1-N2  1.455
N2-C3  1.452
N2-C4  1.443
C4-C5  1.511
C4-C6  1.508
C6-C7  1.516
C7-N8  1.437
C7-C4  1.500

angle     value (degrees)
C1-N2-C3  111.2
C1-N2-C4  112.2
C3-N2-C4  112.9
N2-C4-C5  118.4
N2-C4-C6  114.8
N2-C4-C7  114.6
C5-C4-C6  117.7
C5-C4-C7  117.9
C6-C4-C7  60.5
C4-C6-C7  59.5
C6-C7-N8  122.1
C6-C7-C4  60.0
N8-C7-C4  119.0

CN(C)C1(C)CCC1:

bond   length (Å)
C1-N2  1.450
N2-C3  1.450
N2-C4  1.458
C4-C5  1.526
C4-C6  1.548
C6-C7  1.544
C7-C8  1.544
C8-C4  1.548

angle     value (degrees)
C1-N2-C3  110.9
C1-N2-C4  112.9
C3-N2-C4  112.9
N2-C4-C5  115.1
N2-C4-C6  114.0
N2-C4-C8  114.0
C5-C4-C6  111.3
C5-C4-C8  111.3
C6-C4-C8  88.2
C4-C6-C7  88.7
C6-C7-C8  88.5
C7-C8-C4  88.7

CN(C)[C@@]1(C)CCC[C@@H](S)C[C@@H]1CN:

bond     length (Å)
C1-N2    1.454
N2-C3    1.455
N2-C4    1.486
C4-C5    1.536
C4-C6    1.547
C6-C7    1.532
C7-C8    1.530
C8-C9    1.531
C9-S10   1.824
C9-C11   1.530
C11-C12  1.538
C12-C13  1.534
C13-N14  1.466
C12-C4   1.550

angle      value (degrees)
C1-N2-C3   108.6
C1-N2-C4   115.5
C3-N2-C4   114.3
N2-C4-C5   111.7
N2-C4-C6   108.7
N2-C4-C12  108.3
C5-C4-C6   107.5
C5-C4-C12  110.1
C6-C4-C12  110.6
C4-C6-C7   115.7
C6-C7-C8   115.6
C7-C8-C9   114.7
C8-C9-S10  106.2
C8-C9-C11  114.7